A relaxed molecule: calculated positions (Å); atoms in no particular order

16
C4H7BO4
O -1.54 0.03 -2.83
H -1.30 -0.40 -3.66
O 1.91 -1.27 -0.15
O 0.35 -0.99 -2.26
C -0.14 0.25 0.50
B 1.23 -0.52 0.74
H 1.46 -1.29 -1.02
H 2.55 -0.87 2.10
C -0.66 0.99 1.70
C -0.59 -0.29 -1.94
H -0.85 0.29 2.52
H -1.58 1.53 1.48
O 1.73 -0.39 2.01
H -1.79 0.91 -0.63
C -0.87 0.33 -0.63
H 0.08 1.69 2.07

SMILES: C/C(=C/C(=O)O)B(O)O